Calculated electron affinities of radicals (gas phase, 298.15 K, ±1.9 kJ/mol)

radical,anion,electron affinity (kJ/mol)
[NH]Nc1n[nH]c(F)n1,[NH-]Nc1n[nH]c(F)n1,51.1
N[N]c1n[nH]c(F)n1,N[N-]c1n[nH]c(F)n1,117.6
NNC1=N[N]C(F)=N1,NNc1n[n-]c(F)n1,283.0
CC1OCCC1CC[O],CC1OCCC1CC[O-],200.8
[C]#CCC(=O)NO,[C-]#CCC(=O)NO,352.5
C#C[CH]C(=O)NO,C#C[CH-]C(=O)NO,224.7
C#CCC(=O)[N]O,C#CCC(=O)[N-]O,251.7
C#CCC(=O)N[O],C#CCC(=O)N[O-],178.1